Proton affinities, computed (gas phase, 298.15 K, from a machine-learned potential, ±0.018 eV)

**CC(C)(C)CS(C)(=O)=O**

| ion formed | atom | proton affinity (eV) |
| --- | --- | --- |
| CC(C)(C)CS(C)(=O)=[OH+] | O | 8.583 |

**NCCC1CC1**

| ion formed | atom | proton affinity (eV) |
| --- | --- | --- |
| [NH3+]CCC1CC1 | N | 9.670 |

**C#CC(=N)CCl**

| ion formed | atom | proton affinity (eV) |
| --- | --- | --- |
| C#CC(=[NH2+])CCl | N | 9.339 |